**Enthalpies of isomers (calculated, isolated molecules, 298.15 K, machine-learned potential, ±0.3 kcal/mol)**

C15H21N

isomer,relative enthalpy (kcal/mol)
C=C[C@H](Cc1ccccc1)N/C=C\C(C)C,0.0
C=C[C@H](Cc1ccccc1)N/C=C/C(C)C,0.4

C15H23N3O3

isomer,relative enthalpy (kcal/mol)
Cn1ncc(CO[C@H]2CCC[C@H]3CC[C@@H]3C2)c1NOC=O,0.0
Cn1ncc(CO[C@H]2CCC[C@@H]3CC[C@H]3C2)c1NOC=O,0.3
Cn1ncc(CO[C@H]2CCC[C@@H]3CC[C@@H]3C2)c1NOC=O,0.3
Cn1ncc(CO[C@H]2CCC[C@H]3CC[C@H]3C2)c1NOC=O,0.4